Calculated geometry (gas phase, Å, at the energy minimum):

19
C4H8N2O4S
H 0.59 2.25 -0.44
H 0.06 -2.91 -1.81
C -0.25 0.44 -0.62
S -1.54 -1.90 -0.43
H -0.84 -1.57 -2.63
H 1.15 3.48 1.53
O 0.92 0.35 2.07
H -0.04 -0.83 0.98
O -0.65 0.68 -1.73
N 0.48 1.40 0.09
O -2.80 -1.28 -0.64
H -1.63 -3.16 -2.35
C -0.91 -2.44 -1.97
C 1.00 1.34 1.37
C 1.72 2.59 1.80
H 1.86 2.56 2.87
O -1.38 -2.92 0.55
H 2.69 2.64 1.31
N -0.43 -0.74 0.05
SMILES: CC(=O)NC(=O)NS(C)(=O)=O

18
C4H6F3N3O2
C 0.50 0.85 -1.81
H -0.06 2.33 -3.20
O 1.53 1.26 -1.30
C 0.62 -0.99 2.85
N -0.63 -0.60 2.35
H -1.25 -0.19 -1.35
O -2.11 -0.58 0.63
N 0.09 -0.37 0.14
F 1.58 -0.14 2.48
H -0.92 0.80 -3.44
N -0.27 -0.08 -1.18
H -1.42 -0.89 2.91
F 1.01 -2.20 2.45
H 0.78 0.96 -3.91
F 0.55 -1.01 4.17
C -0.96 -0.51 1.00
H 0.94 0.12 0.40
C 0.03 1.25 -3.18
SMILES: CC(=O)NNC(=O)NC(F)(F)F

22
C6H11N3O2
H 0.46 0.31 0.51
H -2.05 -0.44 1.54
C -1.31 0.46 -0.55
N -1.05 -0.29 1.64
O -2.48 0.10 -0.53
C 1.48 1.27 -2.85
H 1.08 0.64 -3.62
C 0.61 1.53 -1.66
H 0.68 2.50 -1.20
C -0.22 -1.23 2.16
H 2.66 1.00 -0.98
H -0.73 -3.19 2.79
H -1.31 1.12 -2.43
H 1.63 -0.43 -1.44
N -0.68 0.92 -1.67
H -0.33 -2.08 4.10
H -1.91 -1.96 3.31
N -0.54 0.49 0.60
C -0.86 -2.17 3.15
C 1.81 0.63 -1.54
H 2.10 2.08 -3.20
O 0.96 -1.26 1.86
SMILES: CC(=O)NNC(=O)NC1CC1

20
C4H9N3O3S
N -1.46 -0.44 -1.01
H -2.39 -0.06 2.76
H 3.09 0.44 -0.35
H -1.65 -1.39 -1.31
N 0.42 0.93 -0.80
O 0.17 -0.42 -2.60
O 1.92 2.90 -0.50
O -0.51 -2.05 0.94
C -0.24 -0.00 -1.53
H 3.85 1.11 -1.83
H -0.90 -0.84 3.32
C -1.76 -0.94 2.66
N -1.70 -0.22 0.34
H -2.31 -1.82 2.98
H -2.55 0.28 0.53
C 2.95 0.67 -1.40
S 1.65 1.89 -1.53
C -1.26 -1.16 1.26
H 0.03 1.34 0.04
H 2.65 -0.21 -1.98
SMILES: CC(=O)NNC(=O)N[S@](C)=O